## Conformers (calculated, isolated molecules, atoms numbered as in the SMILES, hydrogens last, ±0.1 kcal/mol)

### O=S(=O)(/C=C/C1CCC1)Nc1ccccc1

conformer  shape                                                                           relative energy (kcal/mol)
1          O1-S2-C4-C5 12°; C4-C5-C6-C7 -115°; O1-S2-N10-C11 -64°; S2-N10-C11-C12 -126°    0.00
2          O1-S2-C4-C5 -15°; C4-C5-C6-C7 128°; O1-S2-N10-C11 62°; S2-N10-C11-C12 129°      0.70
3          O1-S2-C4-C5 -134°; C4-C5-C6-C7 128°; O1-S2-N10-C11 -59°; S2-N10-C11-C12 55°     0.93
4          O1-S2-C4-C5 -133°; C4-C5-C6-C7 -115°; O1-S2-N10-C11 -60°; S2-N10-C11-C12 -124°  1.02
5          O1-S2-C4-C5 -107°; C4-C5-C6-C7 -132°; O1-S2-N10-C11 -170°; S2-N10-C11-C12 177°  2.66

### O=S(=O)(/C=C\C1CCC1)Nc1ccccc1

conformer  shape                                                                         relative energy (kcal/mol)
1          O1-S2-C4-C5 27°; C4-C5-C6-C7 -128°; O1-S2-N10-C11 -53°; S2-N10-C11-C12 -116°  0.00
2          O1-S2-C4-C5 42°; C4-C5-C6-C7 127°; O1-S2-N10-C11 -169°; S2-N10-C11-C12 121°   1.95
3          O1-S2-C4-C5 47°; C4-C5-C6-C7 120°; O1-S2-N10-C11 -166°; S2-N10-C11-C12 -40°   2.05
4          O1-S2-C4-C5 -24°; C4-C5-C6-C7 -72°; O1-S2-N10-C11 171°; S2-N10-C11-C12 58°    2.29
5          O1-S2-C4-C5 -156°; C4-C5-C6-C7 114°; O1-S2-N10-C11 168°; S2-N10-C11-C12 102°  2.80

### O=S(=O)(/C=C/Oc1nnc(F)s1)Nc1nnon1

conformer  shape                                                                                             relative energy (kcal/mol)
1          O1-S2-C4-C5 144°; C4-C5-O6-C7 179°; C5-O6-C7-N8 0°; O1-S2-N13-C14 -170°; S2-N13-C14-N15 162°      0.00
2          O1-S2-C4-C5 9°; C4-C5-O6-C7 -1°; C5-O6-C7-N8 -5°; O1-S2-N13-C14 -51°; S2-N13-C14-N15 -176°        0.11
3          O1-S2-C4-C5 -140°; C4-C5-O6-C7 3°; C5-O6-C7-N8 -3°; O1-S2-N13-C14 160°; S2-N13-C14-N15 39°        0.50
4          O1-S2-C4-C5 1°; C4-C5-O6-C7 -170°; C5-O6-C7-N8 12°; O1-S2-N13-C14 -176°; S2-N13-C14-N15 -177°     0.72
5          O1-S2-C4-C5 147°; C4-C5-O6-C7 -162°; C5-O6-C7-N8 -147°; O1-S2-N13-C14 -163°; S2-N13-C14-N15 -36°  2.47

### O=S(=O)(CB(O)O)[C@@H]1CCC[C@@H]1S(=O)(=O)c1cnsc1

conformer  shape                                                                                                                      relative energy (kcal/mol)
1          O1-S2-C4-B5 45°; S2-C4-B5-O6 -31°; C4-B5-O6-H23 1°; C4-B5-O7-H24 177°; O1-S2-C8-C9 174°; hydrogen bond O6-H···O1 1.94 Å    0.00
2          O1-S2-C4-B5 73°; S2-C4-B5-O6 37°; C4-B5-O6-H23 -4°; C4-B5-O7-H24 -177°; O1-S2-C8-C9 -56°; hydrogen bond O6-H···O3 2.01 Å   0.39
3          O1-S2-C4-B5 -178°; S2-C4-B5-O6 24°; C4-B5-O6-H23 4°; C4-B5-O7-H24 -177°; O1-S2-C8-C9 65°; hydrogen bond O6-H···O3 1.94 Å   0.68
4          O1-S2-C4-B5 169°; S2-C4-B5-O6 -32°; C4-B5-O6-H23 4°; C4-B5-O7-H24 175°; O1-S2-C8-C9 -167°; hydrogen bond O6-H···O3 1.92 Å  0.81
5          O1-S2-C4-B5 58°; S2-C4-B5-O6 145°; C4-B5-O6-H23 -5°; C4-B5-O7-H24 5°; O1-S2-C8-C9 -70°; hydrogen bond O7-H···O1 2.03 Å     3.36